**Effects of one substituent (calculated, isolated molecules, 298.15 K, ±0.6 kcal/mol)**

Bond dissociation enthalpy:

substituent	molecule	product	bond dissociation enthalpy (kcal/mol)
4-methoxyphenyl	COc1ccc(CN(C=O)C[Si](C)(C)C)cc1	COc1ccc([CH]N(C=O)C[Si](C)(C)C)cc1 + [H]	85.0
H	CN(C=O)C[Si](C)(C)C	[CH2]N(C=O)C[Si](C)(C)C + [H]	92.5
2-oxopropyl	CC(=O)CCN(C=O)C[Si](C)(C)C	CC(=O)C[CH]N(C=O)C[Si](C)(C)C + [H]	93.7
methoxy	COCN(C=O)C[Si](C)(C)C	CO[CH]N(C=O)C[Si](C)(C)C + [H]	94.2
trifluoromethyl	C[Si](C)(C)CN(C=O)CC(F)(F)F	C[Si](C)(C)CN([CH]C(F)(F)F)C=O + [H]	94.3
fluoro	C[Si](C)(C)CN(C=O)CF	C[Si](C)(C)CN([CH]F)C=O + [H]	100.0

Deprotonation enthalpy:

substituent	molecule	product	deprotonation enthalpy (kcal/mol)
nitro	CC(C[N+](=O)[O-])C(F)(F)F	CC([CH-][N+](=O)[O-])C(F)(F)F	346.2
formyl	CC(CC=O)C(F)(F)F	CC([CH-]C=O)C(F)(F)F	354.1
acetyl	CC(=O)CC(C)C(F)(F)F	CC(=O)[CH-]C(C)C(F)(F)F	356.8
methylsulfonyl	CC(CS(C)(=O)=O)C(F)(F)F	CC([CH-]S(C)(=O)=O)C(F)(F)F	357.1
carboxy	CC(CC(=O)O)C(F)(F)F	CC([CH-]C(=O)O)C(F)(F)F	358.7
methoxycarbonyl	COC(=O)CC(C)C(F)(F)F	COC(=O)[CH-]C(C)C(F)(F)F	361.8
cyano	CC(CC#N)C(F)(F)F	CC([CH-]C#N)C(F)(F)F	363.6
carbamoyl	CC(CC(N)=O)C(F)(F)F	CC([CH-]C(N)=O)C(F)(F)F	364.7

Hydrolysis of the C(=O)-N bond with O:

substituent	molecule	product	reaction enthalpy (kcal/mol)
fluoro	CS(=O)(=O)c1cccc(C(=O)NCF)c1	CS(=O)(=O)c1cccc(C(=O)O)c1 + NCF	0.7
chloro	CS(=O)(=O)c1cccc(C(=O)NCCl)c1	CS(=O)(=O)c1cccc(C(=O)O)c1 + NCCl	1.3
bromo	CS(=O)(=O)c1cccc(C(=O)NCBr)c1	CS(=O)(=O)c1cccc(C(=O)O)c1 + NCBr	1.4
cyano	CS(=O)(=O)c1cccc(C(=O)NCC#N)c1	CS(=O)(=O)c1cccc(C(=O)O)c1 + N#CCN	2.8
trifluoromethyl	CS(=O)(=O)c1cccc(C(=O)NCC(F)(F)F)c1	CS(=O)(=O)c1cccc(C(=O)O)c1 + NCC(F)(F)F	3.3
nitro	CS(=O)(=O)c1cccc(C(=O)NC[N+](=O)[O-])c1	CS(=O)(=O)c1cccc(C(=O)O)c1 + NC[N+](=O)[O-]	3.5
methoxy	COCNC(=O)c1cccc(S(C)(=O)=O)c1	COCN + CS(=O)(=O)c1cccc(C(=O)O)c1	4.3
acetoxy	CC(=O)OCNC(=O)c1cccc(S(C)(=O)=O)c1	CC(=O)OCN + CS(=O)(=O)c1cccc(C(=O)O)c1	4.5
ethynyl	C#CCNC(=O)c1cccc(S(C)(=O)=O)c1	C#CCN + CS(=O)(=O)c1cccc(C(=O)O)c1	4.8
methylsulfonyl	CS(=O)(=O)CNC(=O)c1cccc(S(C)(=O)=O)c1	CS(=O)(=O)CN + CS(=O)(=O)c1cccc(C(=O)O)c1	4.8
hydroxymethyl	CS(=O)(=O)c1cccc(C(=O)NCCO)c1	CS(=O)(=O)c1cccc(C(=O)O)c1 + NCCO	5.3
carboxy	CS(=O)(=O)c1cccc(C(=O)NCC(=O)O)c1	CS(=O)(=O)c1cccc(C(=O)O)c1 + NCC(=O)O	5.5
mercapto	CS(=O)(=O)c1cccc(C(=O)NCS)c1	CS(=O)(=O)c1cccc(C(=O)O)c1 + NCS	5.6
methoxycarbonyl	COC(=O)CNC(=O)c1cccc(S(C)(=O)=O)c1	COC(=O)CN + CS(=O)(=O)c1cccc(C(=O)O)c1	5.7
methylthio	CSCNC(=O)c1cccc(S(C)(=O)=O)c1	CS(=O)(=O)c1cccc(C(=O)O)c1 + CSCN	5.8
hydroxy	CS(=O)(=O)c1cccc(C(=O)NCO)c1	CS(=O)(=O)c1cccc(C(=O)O)c1 + NCO	6.1
vinyl	C=CCNC(=O)c1cccc(S(C)(=O)=O)c1	C=CCN + CS(=O)(=O)c1cccc(C(=O)O)c1	6.1
formyl	CS(=O)(=O)c1cccc(C(=O)NCC=O)c1	CS(=O)(=O)c1cccc(C(=O)O)c1 + NCC=O	6.2
dimethylamino	CN(C)CNC(=O)c1cccc(S(C)(=O)=O)c1	CN(C)CN + CS(=O)(=O)c1cccc(C(=O)O)c1	6.4
amino	CS(=O)(=O)c1cccc(C(=O)NCN)c1	CS(=O)(=O)c1cccc(C(=O)O)c1 + NCN	6.7
H	CNC(=O)c1cccc(S(C)(=O)=O)c1	CN + CS(=O)(=O)c1cccc(C(=O)O)c1	6.8
cyclopropyl	CS(=O)(=O)c1cccc(C(=O)NCC2CC2)c1	CS(=O)(=O)c1cccc(C(=O)O)c1 + NCC1CC1	6.9
acetyl	CC(=O)CNC(=O)c1cccc(S(C)(=O)=O)c1	CC(=O)CN + CS(=O)(=O)c1cccc(C(=O)O)c1	7.0
methyl	CCNC(=O)c1cccc(S(C)(=O)=O)c1	CCN + CS(=O)(=O)c1cccc(C(=O)O)c1	7.0
ethyl	CCCNC(=O)c1cccc(S(C)(=O)=O)c1	CCCN + CS(=O)(=O)c1cccc(C(=O)O)c1	7.2
isopropyl	CC(C)CNC(=O)c1cccc(S(C)(=O)=O)c1	CC(C)CN + CS(=O)(=O)c1cccc(C(=O)O)c1	7.4
tert-butyl	CC(C)(C)CNC(=O)c1cccc(S(C)(=O)=O)c1	CC(C)(C)CN + CS(=O)(=O)c1cccc(C(=O)O)c1	7.8
aminomethyl	CS(=O)(=O)c1cccc(C(=O)NCCN)c1	CS(=O)(=O)c1cccc(C(=O)O)c1 + NCCN	8.1